**Effects of one substituent (calculated, gas phase, 298.15 K, ±0.5 kcal/mol)**

Bond dissociation enthalpy

| substituent | molecule | product | bond dissociation enthalpy (kcal/mol) |
| --- | --- | --- | --- |
| aminomethyl | NCN1CCOC(c2ccccc2)C1 | NCN1CCO[C](c2ccccc2)C1 + [H] | 86.6 |
| vinyl | C=CN1CCOC(c2ccccc2)C1 | C=CN1CCO[C](c2ccccc2)C1 + [H] | 86.6 |
| methylthio | CSN1CCOC(c2ccccc2)C1 | CSN1CCO[C](c2ccccc2)C1 + [H] | 85.9 |
| ethynyl | C#CN1CCOC(c2ccccc2)C1 | C#CN1CCO[C](c2ccccc2)C1 + [H] | 87.0 |
| methoxy | CON1CCOC(c2ccccc2)C1 | CON1CCO[C](c2ccccc2)C1 + [H] | 86.3 |
| formyl | O=CN1CCOC(c2ccccc2)C1 | O=CN1CCO[C](c2ccccc2)C1 + [H] | 87.2 |
| dimethylamino | CN(C)N1CCOC(c2ccccc2)C1 | CN(C)N1CCO[C](c2ccccc2)C1 + [H] | 84.6 |
| bromo | BrN1CCOC(c2ccccc2)C1 | BrN1CCO[C](c2ccccc2)C1 + [H] | 86.7 |

| substituent | molecule | product | bond dissociation enthalpy (kcal/mol) |
| --- | --- | --- | --- |
| 2-thienyl | O=CC1=CC1c1cccs1 | O=CC1=C[C]1c1cccs1 + [H] | 80.5 |
| trimethylsilyl | C[Si](C)(C)C1C=C1C=O | C[Si](C)(C)[C]1C=C1C=O + [H] | 79.5 |
| H | O=CC1=CC1 | O=CC1=C[CH]1 + [H] | 89.5 |
| 4-(trifluoromethyl)phenyl | O=CC1=CC1c1ccc(C(F)(F)F)cc1 | O=CC1=C[C]1c1ccc(C(F)(F)F)cc1 + [H] | 83.1 |
| aminomethyl | NCC1C=C1C=O | NC[C]1C=C1C=O + [H] | 85.3 |
| chloro | O=CC1=CC1Cl | O=CC1=C[C]1Cl + [H] | 99.9 |
| methoxycarbonyl | COC(=O)C1C=C1C=O | COC(=O)[C]1C=C1C=O + [H] | 94.1 |

Deprotonation enthalpy

| substituent | molecule | product | deprotonation enthalpy (kcal/mol) |
| --- | --- | --- | --- |
| dimethylamino | CC(=O)CNC(=O)NCN(C)C | CC(=O)C[N-]C(=O)NCN(C)C | 351.5 |
| cyano | CC(=O)CNC(=O)NCC#N | CC(=O)C[N-]C(=O)NCC#N | 342.2 |
| benzyl | CC(=O)CNC(=O)NCCc1ccccc1 | CC(=O)C[N-]C(=O)NCCc1ccccc1 | 350.9 |
| carbamoyl | CC(=O)CNC(=O)NCC(N)=O | CC(=O)C[N-]C(=O)NCC(N)=O | 341.8 |
| tert-butyl | CC(=O)CNC(=O)NCC(C)(C)C | CC(=O)C[N-]C(=O)NCC(C)(C)C | 351.4 |
| ethyl | CCCNC(=O)NCC(C)=O | CCCNC(=O)[N-]CC(C)=O | 351.5 |
| formyl | CC(=O)CNC(=O)NCC=O | CC(=O)C[N-]C(=O)NCC=O | 349.8 |
| carboxy | CC(=O)CNC(=O)NCC(=O)O | CC(=O)C[N-]C(=O)NCC(=O)O | 333.8 |